**Bond strengths (calculated, isolated molecules, 298.15 K, ±0.02 eV)**

CN(C=O)CCC(=O)O

{"bond": "C-N", "radicals_formed": "methyl radical, [CH3] + O=C[N]CCC(=O)O", "bond_dissociation_enthalpy_ev": 4.075}
{"bond": "C-N", "radicals_formed": "C[N]CCC(=O)O + formyl radical, [CH]=O", "bond_dissociation_enthalpy_ev": 4.091}
{"bond": "C-N", "radicals_formed": "C[N]C=O + [CH2]CC(=O)O", "bond_dissociation_enthalpy_ev": 4.093}
{"bond": "C-C", "radicals_formed": "[CH2]N(C)C=O + [CH2]C(=O)O", "bond_dissociation_enthalpy_ev": 3.476}
{"bond": "C-C", "radicals_formed": "[CH2]CN(C)C=O + O=[C]O", "bond_dissociation_enthalpy_ev": 4.097}
{"bond": "C-O", "radicals_formed": "CN(C=O)CC[C]=O + hydroxyl radical, [OH]", "bond_dissociation_enthalpy_ev": 4.771}
{"bond": "C-H", "radicals_formed": "[CH2]N(C=O)CCC(=O)O + hydrogen atom, [H]", "bond_dissociation_enthalpy_ev": 4.081}
{"bond": "C-H", "radicals_formed": "CN([C]=O)CCC(=O)O + hydrogen atom, [H]", "bond_dissociation_enthalpy_ev": 4.110}
{"bond": "C-H", "radicals_formed": "CN([CH]CC(=O)O)C=O + hydrogen atom, [H]", "bond_dissociation_enthalpy_ev": 4.143}
{"bond": "C-H", "radicals_formed": "CN(C=O)C[CH]C(=O)O + hydrogen atom, [H]", "bond_dissociation_enthalpy_ev": 4.168}
{"bond": "O-H", "radicals_formed": "CN(C=O)CCC([O])=O + hydrogen atom, [H]", "bond_dissociation_enthalpy_ev": 4.781}

CN(C=O)CCF

{"bond": "C-N", "radicals_formed": "methyl radical, [CH3] + O=C[N]CCF", "bond_dissociation_enthalpy_ev": 4.073}
{"bond": "C-N", "radicals_formed": "C[N]CCF + formyl radical, [CH]=O", "bond_dissociation_enthalpy_ev": 4.092}
{"bond": "C-N", "radicals_formed": "C[N]C=O + [CH2]CF", "bond_dissociation_enthalpy_ev": 4.092}
{"bond": "C-C", "radicals_formed": "[CH2]N(C)C=O + [CH2]F", "bond_dissociation_enthalpy_ev": 3.694}
{"bond": "C-F", "radicals_formed": "[CH2]CN(C)C=O + fluorine atom, [F]", "bond_dissociation_enthalpy_ev": 4.927}
{"bond": "C-H", "radicals_formed": "[CH2]N(C=O)CCF + hydrogen atom, [H]", "bond_dissociation_enthalpy_ev": 4.082}
{"bond": "C-H", "radicals_formed": "CN([C]=O)CCF + hydrogen atom, [H]", "bond_dissociation_enthalpy_ev": 4.114}
{"bond": "C-H", "radicals_formed": "CN([CH]CF)C=O + hydrogen atom, [H]", "bond_dissociation_enthalpy_ev": 4.046}
{"bond": "C-H", "radicals_formed": "CN(C=O)C[CH]F + hydrogen atom, [H]", "bond_dissociation_enthalpy_ev": 4.365}